## Reaction enthalpies from bond strengths (computed, isolated molecules, 298.15 K, bond dissociation enthalpies in kJ/mol, ±2 kJ/mol)

COOC=CC#N + [H][H] (hydrogen) → CO (methanol) + N#CC=CO: ΔH -301 kJ/mol
  broken: O-O in COOC=CC#N 67, H-H in [H][H] (hydrogen) 435
  formed: O-H in CO (methanol) 438, O-H in N#CC=CO 365

CP(C)(=O)C=CC(=O)O + O (water) → O=C(O)O + C=CP(C)(C)=O: ΔH 1 kJ/mol
  broken: C-C in CP(C)(=O)C=CC(=O)O 430, O-H in O (water) 496
  formed: C-O in O=C(O)O 465, C-H in C=CP(C)(C)=O 460